**Geometry and vibrations (calculated, gas phase, Å, at the energy minimum)**

O=[N+]([O-])c1ccc(C2CC2)nc1, C8H8N2O2

Vibrational wavenumbers, cm⁻¹: 46, 64, 96, 150, 221, 254, 331, 351, 419, 455, 530, 532, 632, 651, 735, 776, 784, 806, 836, 854, 870, 925, 930, 974, 1000, 1036, 1056, 1083, 1093, 1127, 1136, 1167, 1209, 1213, 1240, 1290, 1318, 1386, 1396, 1446, 1460, 1504, 1516, 1581, 1633, 1648, 3152, 3154, 3186, 3203, 3215, 3232, 3245, 3257
Zero-point energy: 4.179 eV
Entropy at 298.15 K (vibrations below 60 cm^-1 counted as 60): 414.6 J/(mol K)
Rotational constants (GHz): 3.092, 0.485, 0.434

20
C8H8N2O2
H 2.679 1.034 0.136
H 2.620 2.814 -0.298
H 0.137 2.675 -0.459
C 0.097 -1.700 0.381
H 1.271 1.439 2.127
O -0.993 -4.171 0.110
H 1.183 3.227 1.731
H -1.594 1.242 -1.331
N -1.603 -3.273 -0.451
N 0.632 -0.488 0.507
C 0.028 0.542 -0.102
C 2.146 1.971 0.178
C 0.642 1.873 0.059
C -1.059 -1.922 -0.352
H -2.600 -1.050 -1.556
C -1.139 0.385 -0.858
C 1.298 2.215 1.378
C -1.700 -0.872 -0.988
O -2.636 -3.419 -1.088
H 0.593 -2.522 0.876

NN[C@@]1(F)CCN[C@H]1/C=N/O, C5H11FN4O

Vibrational wavenumbers, cm⁻¹: 39, 59, 134, 177, 196, 222, 257, 316, 340, 349, 381, 410, 431, 480, 533, 574, 617, 690, 752, 798, 865, 898, 912, 946, 955, 975, 979, 1020, 1105, 1114, 1152, 1169, 1209, 1225, 1250, 1270, 1283, 1289, 1330, 1332, 1372, 1391, 1446, 1449, 1480, 1524, 1531, 1680, 1699, 3008, 3052, 3077, 3107, 3145, 3151, 3470, 3542, 3567, 3581, 3843
Zero-point energy: 4.969 eV
Entropy at 298.15 K (vibrations below 60 cm^-1 counted as 60): 429.3 J/(mol K)
Rotational constants (GHz): 1.483, 0.825, 0.619

22
C5H11FN4O
H -0.529 2.675 -1.559
H 2.063 1.020 1.712
H -1.284 -1.858 0.256
C 0.178 0.703 -0.239
H -0.821 0.220 -1.917
O -1.200 -3.439 -1.515
C 0.013 1.329 1.134
H -0.897 -3.962 -2.261
C 0.646 -0.746 0.026
H 1.533 -0.911 -0.590
N -0.139 -2.546 -1.318
H 0.909 0.658 3.011
C 1.077 0.602 1.938
N 0.910 -0.775 1.469
F 1.284 1.373 -0.840
N -1.346 2.081 -1.468
C -0.374 -1.778 -0.330
N -0.953 0.770 -1.080
H 1.697 -1.365 1.690
H -0.978 1.084 1.515
H 0.144 2.407 1.103
H -1.933 2.457 -0.737

CC(=O)Cc1cc(CCl)n[nH]1, C7H9ClN2O

Vibrational wavenumbers, cm⁻¹: 28, 38, 63, 94, 134, 156, 210, 286, 322, 372, 384, 464, 565, 608, 658, 706, 731, 756, 787, 807, 830, 874, 924, 986, 1008, 1050, 1054, 1151, 1168, 1194, 1207, 1230, 1296, 1321, 1353, 1402, 1439, 1456, 1473, 1478, 1486, 1507, 1512, 1614, 1772, 3013, 3045, 3093, 3103, 3116, 3169, 3172, 3262, 3653
Zero-point energy: 4.251 eV
Entropy at 298.15 K (vibrations below 60 cm^-1 counted as 60): 444.2 J/(mol K)
Rotational constants (GHz): 3.333, 0.371, 0.345

20
C7H9ClN2O
C 1.359 -0.459 0.535
H -1.224 2.896 -2.306
C 2.076 -1.540 2.800
H 2.311 -0.256 0.077
C 1.108 -1.062 1.784
O -2.532 0.753 -0.624
H 0.492 1.051 -1.652
N -0.196 -1.179 2.016
C -1.818 2.006 -2.515
Cl 3.076 -2.895 2.172
H -1.453 1.589 -3.453
N -0.779 -0.666 0.922
C 0.110 -0.216 0.007
C -1.635 1.021 -1.395
H -0.303 -0.441 -2.074
H 2.780 -0.767 3.091
C -0.276 0.353 -1.318
H -1.777 -0.558 0.865
H -2.865 2.278 -2.603
H 1.546 -1.909 3.671

COC(=O)[C@@]1(P(C)C)CCNc2c(N(C)C)ncnc21, C13H21N4O2P

Vibrational wavenumbers, cm⁻¹: 35, 57, 69, 85, 101, 104, 124, 130, 162, 177, 183, 209, 220, 222, 233, 236, 248, 261, 271, 280, 289, 311, 330, 354, 357, 382, 399, 418, 498, 525, 530, 579, 599, 627, 672, 684, 693, 719, 724, 773, 814, 836, 838, 873, 878, 885, 904, 928, 954, 958, 975, 981, 1024, 1073, 1080, 1101, 1125, 1132, 1147, 1183, 1184, 1207, 1216, 1222, 1236, 1252, 1266, 1292, 1297, 1311, 1325, 1337, 1357, 1372, 1386, 1437, 1446, 1464, 1470, 1473, 1474, 1476, 1479, 1483, 1489, 1489, 1496, 1504, 1506, 1510, 1513, 1523, 1537, 1601, 1618, 1753, 2986, 2995, 3016, 3025, 3030, 3047, 3062, 3090, 3091, 3098, 3107, 3116, 3131, 3138, 3143, 3150, 3153, 3156, 3179, 3189, 3547
Zero-point energy: 9.299 eV
Entropy at 298.15 K (vibrations below 60 cm^-1 counted as 60): 614.7 J/(mol K)
Rotational constants (GHz): 0.560, 0.220, 0.211

41
C13H21N4O2P
H -0.896 -0.487 -2.755
C -1.339 -3.155 -2.638
H 0.382 1.145 4.560
H -1.503 -4.087 -2.085
C 2.764 2.762 0.612
N 0.958 -1.027 1.147
H -2.002 2.305 0.171
C -1.699 1.283 -0.036
H 3.735 2.281 0.622
H -2.848 2.275 2.413
P -0.948 0.745 2.602
H 0.881 -4.661 -2.340
H 1.368 0.468 3.248
C 0.595 1.192 3.491
C 0.121 -0.377 0.319
C -1.865 2.315 2.878
O 0.205 3.254 0.604
H -1.324 3.189 2.516
H 2.181 -2.662 1.351
C 0.353 -2.144 -1.266
H -0.580 1.788 -1.796
H 2.644 3.405 1.481
H 0.746 -3.987 -3.981
C -1.408 1.125 -1.518
H 2.634 3.355 -0.289
C -0.230 -0.901 -0.920
H 1.993 -3.395 -2.865
O 1.811 1.695 0.649
H 0.937 2.200 3.253
H -2.512 0.609 0.246
C 1.482 -2.153 0.701
N 1.228 -2.743 -0.473
H -2.012 2.405 3.955
C 0.971 -3.752 -2.942
H -2.277 1.410 -2.108
C 0.534 2.091 0.658
N -1.108 -0.270 -1.791
N 0.050 -2.711 -2.510
H -2.017 -2.397 -2.258
C -0.448 0.945 0.784
H -1.560 -3.333 -3.690

COC(=O)COCOCCCl, C6H11ClO4

Vibrational wavenumbers, cm⁻¹: 21, 46, 59, 87, 121, 142, 155, 170, 236, 270, 303, 334, 403, 428, 512, 578, 642, 702, 722, 836, 911, 966, 992, 1022, 1036, 1062, 1092, 1130, 1179, 1185, 1197, 1218, 1230, 1252, 1286, 1312, 1339, 1345, 1414, 1431, 1448, 1475, 1479, 1482, 1498, 1504, 1508, 1519, 1814, 3024, 3036, 3040, 3067, 3088, 3099, 3102, 3104, 3149, 3169, 3184
Zero-point energy: 4.845 eV
Entropy at 298.15 K (vibrations below 60 cm^-1 counted as 60): 469.4 J/(mol K)
Rotational constants (GHz): 1.223, 0.570, 0.437

22
C6H11ClO4
H 0.443 -0.016 -4.115
H 0.750 -0.681 1.733
H -1.685 1.917 1.302
C -0.301 -0.962 1.815
H -0.306 -2.162 0.046
H -0.637 2.284 -0.619
O 0.393 0.837 -2.290
H 0.387 -1.183 -2.767
H -0.746 1.336 2.720
C 0.348 1.982 -0.255
O 0.362 1.824 1.137
H 1.897 -0.327 -3.125
C 0.813 -0.249 -3.124
Cl -2.141 -2.915 1.308
C -0.487 -2.275 1.109
O -1.115 0.016 1.184
C 0.781 0.740 -1.011
H -0.582 -1.047 2.868
C -0.846 1.304 1.634
H 1.058 2.771 -0.504
O 1.417 -0.177 -0.566
H 0.192 -3.017 1.519